## Reaction enthalpies from bond strengths, computed (isolated molecules, 298.15 K, bond dissociation enthalpies in kJ/mol, ±2 kJ/mol)

OCCCC(F)CC(F)(F)F + hydrogen ([H][H]) -> hydrogen fluoride (F) + OCCCCCC(F)(F)F
Broken: F-C in OCCCC(F)CC(F)(F)F 476.0, H-H in hydrogen ([H][H]) 435.4
Formed: F-H in hydrogen fluoride (F) 570.3, C-H in OCCCCCC(F)(F)F 418.2
ΔH = 911.4 - 988.5 = -77.1 kJ/mol

COC(=O)c1cccc(CCCl)c1 + hydrogen chloride (Cl) -> COC(=O)c1ccc(Cl)c(CCCl)c1 + hydrogen ([H][H])
Broken: C-H in COC(=O)c1cccc(CCCl)c1 472.0, Cl-H in hydrogen chloride (Cl) 431.1
Formed: C-Cl in COC(=O)c1ccc(Cl)c(CCCl)c1 407.5, H-H in hydrogen ([H][H]) 435.4
ΔH = 903.1 - 842.9 = 60.2 kJ/mol

CC(C)(C)CC(N)CCN + methane (C) -> CC(CCN)CC(C)(C)C + ammonia (N)
Broken: C-N in CC(C)(C)CC(N)CCN 349.6, C-H in methane (C) 438.0
Formed: C-C in CC(CCN)CC(C)(C)C 360.1, N-H in ammonia (N) 448.6
ΔH = 787.6 - 808.7 = -21.1 kJ/mol